**Tautomers (calculated, gas phase, 298.15 K, machine-learned potential, ±0.02 eV)**

tautomer A: tautomer B | ΔH (A to B) (eV) | ΔG (A to B) (eV)
NC(=O)C(N)C(=O)NC[N+](=O)[O-]: N=C(O)C(N)=C(O)NC=[N+]([O-])O | 1.803 | 1.784
NC(=O)C(N)C(=O)NC[N+](=O)[O-]: NC(O)=C(N)C(=O)NC[N+](=O)[O-] | 0.436 | 0.451
NC(=O)C(N)C(=O)NC[N+](=O)[O-]: N=C(C(O)=NC[N+](=O)[O-])C(N)O | 1.562 | 1.585
NC(=O)C(N)C(=O)NC[N+](=O)[O-]: NC(=O)C(N)=C(O)NC[N+](=O)[O-] | 0.498 | 0.509
NC(=O)C(N)C(=O)NCc1ccccc1: N=C(O)C(=N)C(O)NCc1ccccc1 | 1.819 | 1.818
NC(=O)C(N)C(=O)NCc1ccccc1: NC(=O)C(N)=C(O)NCc1ccccc1 | 0.555 | 0.566
NC(=O)C(N)C(=O)NCc1ccccc1: N=C(O)C(N)C(O)=NCc1ccccc1 | 1.070 | 1.087
NC(=O)C(N)C(=O)NCc1ccccc1: N=C(C(N)=O)C(O)NCc1ccccc1 | 1.152 | 1.138
NC(=O)CNC(=O)C(N)Br: N=C(Br)C(O)NCC(N)=O | 1.000 | 0.993
NC(=O)CNC(=O)C(N)Br: NC(O)=CN=C(O)C(N)Br | 1.281 | 1.283
NC(=O)CNC(=O)C(N)Br: NC(=O)CNC(O)=C(N)Br | 1.051 | 1.041
NC(=O)CNC(=O)C(N)Br: NC(O)=CNC(=O)C(N)Br | 0.878 | 0.900
NC(=O)CNC(=O)C(N)C(=O)O: N=C(O)CNC(=O)C(N)=C(O)O | 0.989 | 0.986
NC(=O)CNC(=O)C(N)C(=O)O: N=C(O)CNC(=O)C(N)C(=O)O | 0.544 | 0.541
NC(=O)CNC(=O)C(N)C(=O)O: N=C(O)CNC(O)C(=N)C(=O)O | 1.674 | 1.684
NC(=O)CNC(=O)C(N)C(=O)O: NC(=O)CNC(O)=C(N)C(=O)O | 0.445 | 0.445
NC(=O)CNC(=O)C(N)C(F)(F)F: N=C(O)CN=C(O)C(N)C(F)(F)F | 1.088 | 1.078
NC(=O)CNC(=O)C(N)C(F)(F)F: NC(O)=CNC(=O)C(N)C(F)(F)F | 0.882 | 0.893
NC(=O)CNC(=O)C(N)C(F)(F)F: N=C(O)CNC(O)C(=N)C(F)(F)F | 1.764 | 1.751
NC(=O)CNC(=O)C(N)C(F)(F)F: NC(O)=CN=C(O)C(N)C(F)(F)F | 1.419 | 1.418
NC(=O)CNC(=O)C(N)C(N)=O: N=C(O)CNC(=O)C(N)C(N)=O | 0.531 | 0.527
NC(=O)CNC(=O)C(N)C(N)=O: NC(=O)C(N)C(O)=NC=C(N)O | 1.288 | 1.284
NC(=O)CNC(=O)C(N)C(N)=O: NC(=O)C(N)=C(O)NC=C(N)O | 1.501 | 1.460
NC(=O)CNC(=O)C(N)C(N)=O: NC(=O)CN=C(O)C(N)=C(N)O | 1.011 | 1.036